# Bond dissociation enthalpies, calculated (isolated molecules, 298.15 K, machine-learned potential, ±0.02 eV)

## CC(C(=O)O)S(C)(=O)=O

bond: radicals formed; bond dissociation enthalpy (eV)
- C-S: C[CH]C(=O)O + C[S](=O)=O; 2.681
- C-S: CC(C(=O)O)[S](=O)=O + [CH3]; 3.177
- C-C: C[CH]S(C)(=O)=O + O=[C]O; 3.883
- C-C: [CH3] + CS(=O)(=O)[CH]C(=O)O; 3.902
- C-H: C[C](C(=O)O)S(C)(=O)=O + [H]; 4.129
- C-H: [CH2]C(C(=O)O)S(C)(=O)=O + [H]; 4.382
- C-H: [CH2]S(=O)(=O)C(C)C(=O)O + [H]; 4.529
- C-O: CC([C]=O)S(C)(=O)=O + [OH]; 4.778
- O-H: CC(C([O])=O)S(C)(=O)=O + [H]; 4.825

## C=C(CCO)C1CO1

- C-C: [CH2]C(=C)C1CO1 + [CH2]O; 3.201
- C-H: C=C([CH]CO)C1CO1 + [H]; 3.808
- C-H: C=C(C[CH]O)C1CO1 + [H]; 4.035
- C-H: C=C(CCO)[C]1CO1 + [H]; 4.089
- C-O: [CH2]CC(=C)C1CO1 + [OH]; 4.134
- C-C: C=[C]C1CO1 + [CH2]CO; 4.376
- C-H: C=C(CCO)C1[CH]O1 + [H]; 4.510
- C-C: C=[C]CCO + [CH]1CO1; 4.557
- O-H: C=C(CC[O])C1CO1 + [H]; 4.620
- C-H: [CH]=C(CCO)C1CO1 + [H]; 4.844

## CS(=O)(=O)CSCN

- C-S: C[S](=O)=O + [CH2]SCN; 2.841
- C-S: CS(=O)(=O)C[S] + [CH2]N; 3.121
- C-S: [CH3] + NCSC[S](=O)=O; 3.150
- C-S: [CH2]S(C)(=O)=O + NC[S]; 3.387
- C-N: [CH2]SCS(C)(=O)=O + [NH2]; 3.592
- C-H: CS(=O)(=O)CS[CH]N + [H]; 3.924
- C-H: CS(=O)(=O)[CH]SCN + [H]; 4.046
- N-H: CS(=O)(=O)CSC[NH] + [H]; 4.445
- C-H: [CH2]S(=O)(=O)CSCN + [H]; 4.539

## Cc1cnccc1Cl

- C-H: [CH2]c1cnccc1Cl + [H]; 3.924
- C-Cl: Cc1[c]ccnc1 + [Cl]; 4.197
- C-C: [CH3] + Clc1[c]cncc1; 4.630
- C-H: Cc1[c]nccc1Cl + [H]; 4.652
- C-H: Cc1cn[c]cc1Cl + [H]; 4.675
- C-H: Cc1cnc[c]c1Cl + [H]; 4.973